Effects of one substituent, calculated (gas phase, 298.15 K, machine-learned potential, ±0.5 kcal/mol)

**Bond dissociation enthalpy**

| substituent | molecule | product | bond dissociation enthalpy (kcal/mol) |
| --- | --- | --- | --- |
| chloro | NCC(=O)Nc1cccc(Cl)c1 | NCC(=O)Nc1c[c]cc(Cl)c1 + [H] | 112.7 |
| H | NCC(=O)Nc1ccccc1 | NCC(=O)Nc1c[c]ccc1 + [H] | 112.5 |
| aminomethyl | NCC(=O)Nc1cccc(CN)c1 | NCC(=O)Nc1c[c]cc(CN)c1 + [H] | 112.5 |
| acetoxy | CC(=O)Oc1cccc(NC(=O)CN)c1 | CC(=O)Oc1c[c]cc(NC(=O)CN)c1 + [H] | 113.0 |
| tert-butyl | CC(C)(C)c1cccc(NC(=O)CN)c1 | CC(C)(C)c1c[c]cc(NC(=O)CN)c1 + [H] | 112.4 |

**Exchange of bromine for amino with N**

| substituent | molecule | product | reaction enthalpy (kcal/mol) |
| --- | --- | --- | --- |
| H | BrCCC1CC1 | NCCC1CC1 + Br | 6.0 |
| 2-hydroxyethyl | OCCC(Br)CC1CC1 | NC(CCO)CC1CC1 + Br | 3.7 |
| 4-chlorophenyl | Clc1ccc(C(Br)CC2CC2)cc1 | NC(CC1CC1)c1ccc(Cl)cc1 + Br | 4.3 |
| ethyl | CCC(Br)CC1CC1 | CCC(N)CC1CC1 + Br | 6.3 |
| methyl | CC(Br)CC1CC1 | CC(N)CC1CC1 + Br | 5.4 |

**Imine formation with methylamine with CN**

| substituent | molecule | product | reaction enthalpy (kcal/mol) |
| --- | --- | --- | --- |
| methylsulfinyl | CS(=O)C(=O)C=O | CN=CC(=O)S(C)=O + O | -11.0 |
| phenoxy | O=CC(=O)Oc1ccccc1 | CN=CC(=O)Oc1ccccc1 + O | -8.9 |
| amino | NC(=O)C=O | CN=CC(N)=O + O | -8.6 |
| chloro | O=CC(=O)Cl | CN=CC(=O)Cl + O | -9.7 |
| H | O=CC=O (glyoxal) | CN=CC=O + O | -10.3 |